Deprotonation enthalpy by substituent, computed (gas phase, 298.15 K, ±2 kJ/mol)

substituent: molecule | product | deprotonation enthalpy (kJ/mol)
- cyano: N#CC(N)C(=O)OCF | N#CC([NH-])C(=O)OCF | 1525
- carbamoyl: NC(=O)C(N)C(=O)OCF | [NH-]C(C(N)=O)C(=O)OCF | 1548
- acetamido: CC(=O)NC(N)C(=O)OCF | CC(=O)NC([NH-])C(=O)OCF | 1550
- methoxy: COC(N)C(=O)OCF | COC([NH-])C(=O)OCF | 1562
- amino: NC(N)C(=O)OCF | [NH-]C(N)C(=O)OCF | 1577
- aminomethyl: NCC(N)C(=O)OCF | [NH-]C(CN)C(=O)OCF | 1578
- dimethylamino: CN(C)C(N)C(=O)OCF | CN(C)C([NH-])C(=O)OCF | 1580
- cyclopropyl: NC(C(=O)OCF)C1CC1 | [NH-]C(C(=O)OCF)C1CC1 | 1590